Computed electron affinities of radicals (isolated molecules, 298.15 K, ±2 kJ/mol)

radical: anion, electron affinity (kJ/mol)
- COC1CCC([O])CC1: COC1CCC([O-])CC1, 197